## Enthalpies of isomers (computed, gas phase, 298.15 K, ±1.4 kJ/mol)

### C19H22N2OS

isomer	relative enthalpy (kJ/mol)
O=C(Nc1ccc2ccccc2c1)[C@]12CCS[C@@H]1CCCCN2	11
O=C(Nc1ccc2ccccc2c1)[C@]12CCS[C@H]1CCCCN2	0

### C15H22OS2

isomer	relative enthalpy (kJ/mol)
CS[C@H]1CCC[C@H](SCCOc2ccccc2)C1	7
CS[C@H]1CCC[C@@H](SCCOc2ccccc2)C1	0

### C5H10N2SSi

isomer	relative enthalpy (kJ/mol)
C[Si](C)(C)c1csnn1	84
C[Si](C)(C)c1cnsn1	19
C[Si](C)(C)c1ncns1	0